Calculated bonds broken and formed (isolated molecules, 298.15 K, bond dissociation enthalpies in kJ/mol, ±2 kJ/mol)

C=CC(N)C(=O)NCBr + C → C=CC + NCC(=O)NCBr: ΔH 17 kJ/mol
  broken: C-C in C=CC(N)C(=O)NCBr 366, C-H in C 438
  formed: C-C in C=CC 423, C-H in NCC(=O)NCBr 364